## Isomers (calculated, gas phase, 298.15 K, from a machine-learned potential, ±0.2 kcal/mol)

### C8H11N

isomer,ΔH relative to the lowest isomer listed (kcal/mol)
C/C(=C\C#N)C1CCC1,0.0
C/C(=C/C#N)C1CCC1,1.0

### C7H10ClN

isomer,ΔH relative to the lowest isomer listed (kcal/mol)
C#CCC/C(CCl)=N\C,0.0
C#CCC/C(CCl)=N/C,0.5

### C16H28FN3

isomer,ΔH relative to the lowest isomer listed (kcal/mol)
C=C[C@@H]1CC[C@@]2(F)N[C@@]3(C(C)(C)C)NCN[C@H]3C[C@@H]2C1,0.0
C=C[C@@H]1CC[C@@]2(F)N[C@]3(C(C)(C)C)NCN[C@@H]3C[C@H]2C1,2.2
C=C[C@@H]1CC[C@@]2(F)N[C@@]3(C(C)(C)C)NCN[C@@H]3C[C@@H]2C1,16.1
C=C[C@@H]1CC[C@@]2(F)N[C@]3(C(C)(C)C)NCN[C@H]3C[C@H]2C1,21.7

### C6H14N2O

isomer,ΔH relative to the lowest isomer listed (kcal/mol)
CN(C)C/C=N/CCO,0.0
CN(C)C/C=N\CCO,2.8

### C9H17NO2

isomer,ΔH relative to the lowest isomer listed (kcal/mol)
CN(/C=C/C(=O)O)CC(C)(C)C,0.0
CN(/C=C\C(=O)O)CC(C)(C)C,4.8

### C17H28OS

isomer,ΔH relative to the lowest isomer listed (kcal/mol)
CS[C@@]12CCCC[C@@]13CC[C@H]([C@H](C)C=O)C[C@@H]3CC2,0.0
CS[C@@]12CCCC[C@]13CC[C@@H]([C@@H](C)C=O)C[C@@H]3CC2,1.3
CS[C@@]12CCCC[C@@]13CC[C@@H]([C@H](C)C=O)C[C@H]3CC2,1.6
CS[C@@]12CCCC[C@@]13CC[C@@H]([C@H](C)C=O)C[C@@H]3CC2,1.8

### C10H15F3O

isomer,ΔH relative to the lowest isomer listed (kcal/mol)
FC(F)(F)O[C@@H]1CC[C@H]2CCC[C@@H]2C1,0.0
FC(F)(F)O[C@@H]1CC[C@@H]2CCC[C@H]2C1,0.2
FC(F)(F)O[C@@H]1CC[C@@H]2CCC[C@@H]2C1,0.5
FC(F)(F)O[C@@H]1CC[C@H]2CCC[C@H]2C1,0.7

### C12H9ClO2

isomer,ΔH relative to the lowest isomer listed (kcal/mol)
C#C/C=C/C(=O)OCc1ccc(Cl)cc1,0.0
C#C/C=C\C(=O)OCc1ccc(Cl)cc1,2.6